Conformers, computed (gas phase, atoms numbered as in the SMILES, hydrogens last, from a machine-learned potential, ±0.4 kJ/mol)

O=C(/C=C(/O)C1CC1)CCF

conformer: shape | relative energy (kJ/mol)
1: O1-C2-C3-C4 1°; C3-C4-O5-H13 0°; C3-C4-C6-C7 146°; O1-C2-C9-C10 2°; C2-C9-C10-F11 -179° | 0.00
2: O1-C2-C3-C4 3°; C3-C4-O5-H13 2°; C3-C4-C6-C7 148°; O1-C2-C9-C10 80°; C2-C9-C10-F11 68° | 3.00
3: O1-C2-C3-C4 0°; C3-C4-O5-H13 178°; C3-C4-C6-C7 143°; O1-C2-C9-C10 0°; C2-C9-C10-F11 179° | 9.24
4: O1-C2-C3-C4 8°; C3-C4-O5-H13 177°; C3-C4-C6-C7 148°; O1-C2-C9-C10 -28°; C2-C9-C10-F11 -72° | 14.49

O=C(/C=C(\O)C1CC1)CCF

1: O1-C2-C3-C4 0°; C3-C4-O5-H13 0°; C3-C4-C6-C7 37°; O1-C2-C9-C10 52°; C2-C9-C10-F11 68°; hydrogen bond O5-H···O1 1.61 Å | 0.00
2: O1-C2-C3-C4 0°; C3-C4-O5-H13 0°; C3-C4-C6-C7 34°; O1-C2-C9-C10 -2°; C2-C9-C10-F11 -180°; hydrogen bond O5-H···O1 1.63 Å | 0.29
3: O1-C2-C3-C4 0°; C3-C4-O5-H13 0°; C3-C4-C6-C7 -35°; O1-C2-C9-C10 11°; C2-C9-C10-F11 180°; hydrogen bond O5-H···O1 1.63 Å | 0.49

COC(=O)CC=C=Cc1ccc(F)cc1

1: C1-O2-C3-O4 -1°; O2-C3-C5-C6 171°; C3-C5-C6-C7 109°; C7-C8-C9-C10 0° | 0.00
2: C1-O2-C3-O4 0°; O2-C3-C5-C6 -179°; C3-C5-C6-C7 -114°; C7-C8-C9-C10 178° | 0.21
3: C1-O2-C3-O4 5°; O2-C3-C5-C6 75°; C3-C5-C6-C7 6°; C7-C8-C9-C10 -177° | 0.49
4: C1-O2-C3-O4 1°; O2-C3-C5-C6 -167°; C3-C5-C6-C7 133°; C7-C8-C9-C10 0° | 1.64
5: C1-O2-C3-O4 0°; O2-C3-C5-C6 60°; C3-C5-C6-C7 118°; C7-C8-C9-C10 2° | 2.79